## Calculated bond dissociation enthalpy by substituent (gas phase, 298.15 K, ±2 kJ/mol)

substituent: molecule, product, bond dissociation enthalpy (kJ/mol)
acetamido: COC(=O)C(O)C(=O)CNC(C)=O, COC(=O)C(O)C(=O)[CH]NC(C)=O + [H], 335
4-aminophenyl: COC(=O)C(O)C(=O)Cc1ccc(N)cc1, COC(=O)C(O)C(=O)[CH]c1ccc(N)cc1 + [H], 339
4-chlorophenyl: COC(=O)C(O)C(=O)Cc1ccc(Cl)cc1, COC(=O)C(O)C(=O)[CH]c1ccc(Cl)cc1 + [H], 351
acetoxy: COC(=O)C(O)C(=O)COC(C)=O, COC(=O)C(O)C(=O)[CH]OC(C)=O + [H], 383
chloromethyl: COC(=O)C(O)C(=O)CCCl, COC(=O)C(O)C(=O)[CH]CCl + [H], 390
H: COC(=O)C(O)C(C)=O, [CH2]C(=O)C(O)C(=O)OC + [H], 401